Computed positions (Å), displacements from the relaxed shape (Å), forces (eV/Å, ±0.009) and work on the way back, half of force times distance (eV), distorted molecules. Atoms in the order of the SMILES, hydrogens last

CC(=O)O[C@@H](C=O)CCc1ccccc1:

atom x y z dx dy dz Fx Fy Fz work
C1 0.316 -3.412 1.979 0.000 0.000 0.000 -0.027 0.017 0.033 0.000
C2 -0.281 -2.602 0.871 0.000 0.000 0.000 -0.005 0.041 0.030 0.000
O3 -0.403 -2.948 -0.273 0.000 0.000 0.000 -0.004 -0.006 -0.019 0.000
O4 -0.669 -1.385 1.324 0.000 0.000 0.000 0.012 -0.043 -0.017 0.000
C5 -1.358 -0.584 0.373 0.000 0.000 0.000 0.000 0.006 0.023 0.000
C6 -2.754 -1.118 0.141 0.000 0.000 0.000 0.011 0.015 0.001 0.000
O7 -3.240 -2.035 0.749 0.000 0.000 0.000 -0.007 -0.001 0.001 0.000
C8 -1.420 0.832 0.921 0.000 0.000 0.000 -0.035 0.007 -0.030 0.000
C9 -0.035 1.462 1.089 0.000 0.000 0.000 0.065 -0.107 0.102 0.000
C10 0.710 1.568 -0.213 0.000 0.000 0.000 -0.873 1.350 -0.371 0.000
C11 1.668 0.620 -0.569 0.000 0.000 0.000 -0.098 0.245 -0.174 0.000
C12 2.319 0.689 -1.796 0.000 0.000 0.000 -0.002 0.025 -0.005 0.000
C13 2.021 1.715 -2.685 0.000 0.000 0.000 -0.175 -0.002 0.295 0.000
C14 1.068 2.669 -2.341 0.000 0.000 0.000 -1.144 0.623 1.115 0.000
C15 0.358 2.651 -1.094 -0.060 0.059 0.021 4.731 -4.713 -1.754 0.299
H16 -0.440 -3.577 2.745 0.000 0.000 0.000 0.014 0.002 -0.023 0.000
H17 0.662 -4.360 1.585 0.000 0.000 0.000 0.012 -0.025 -0.010 0.000
H18 1.140 -2.868 2.436 0.000 0.000 0.000 -0.002 0.002 0.000 0.000
H19 -0.830 -0.603 -0.583 0.000 0.000 0.000 0.001 0.004 -0.014 0.000
H20 -3.322 -0.572 -0.635 0.000 0.000 0.000 -0.001 -0.011 0.001 0.000
H21 -2.018 1.437 0.234 0.000 0.000 0.000 0.018 -0.017 0.012 0.000
H22 -1.939 0.814 1.881 0.000 0.000 0.000 -0.007 -0.004 0.014 0.000
H23 0.540 0.865 1.797 0.000 0.000 0.000 -0.013 -0.007 0.036 0.000
H24 -0.158 2.454 1.526 0.000 0.000 0.000 0.003 -0.017 -0.001 0.000
H25 1.903 -0.180 0.122 0.000 0.000 0.000 -0.034 0.028 0.021 0.000
H26 3.058 -0.057 -2.056 0.000 0.000 0.000 0.001 -0.004 -0.002 0.000
H27 2.528 1.773 -3.637 0.000 0.000 0.000 -0.023 0.038 -0.015 0.000
H28 0.835 3.473 -3.024 0.000 0.000 0.000 0.088 -0.002 -0.149 0.000
H29 -0.320 3.340 -0.850 0.000 0.000 0.000 -2.505 2.555 0.898 0.000

Sum of the work: 0.299 eV. Energy above the relaxed shape: 0.285 eV

C#C/C=C/[C@@H]1C[C@H]1C=C:

atom x y z dx dy dz Fx Fy Fz work
C1 -4.468 -0.822 -1.511 0.000 -0.022 -0.063 4.480 -0.111 0.933 0.028
C2 -3.264 -0.838 -1.243 0.015 -0.051 -0.007 -1.546 0.241 -0.443 0.016
C3 -1.845 -0.828 -0.990 0.029 -0.026 0.002 -1.111 3.331 -0.031 0.059
C4 -1.133 0.318 -0.798 0.025 0.008 -0.024 -0.318 -1.518 -0.318 0.006
C5 0.295 0.425 -0.500 0.008 0.082 -0.020 0.723 -2.299 0.373 0.095
C6 1.035 -0.889 -0.118 -0.020 -0.008 -0.037 0.422 2.992 0.363 0.023
C7 0.785 0.174 0.903 0.013 0.010 -0.052 -0.510 0.861 2.169 0.055
C8 1.853 1.122 1.557 0.026 0.066 0.073 -0.561 -6.172 -4.087 0.360
C9 3.122 0.854 1.323 -0.017 -0.042 0.015 0.638 4.043 1.775 0.077
H10 -5.475 -0.752 -1.579 0.037 0.049 0.058 -2.274 0.060 -0.315 0.050
H11 -1.365 -1.716 -0.988 0.026 0.055 0.011 1.379 -2.792 0.035 0.059
H12 -1.657 1.214 -0.851 0.012 -0.052 -0.051 -0.930 1.524 -0.089 0.043
H13 0.937 1.074 -1.042 0.089 -0.013 -0.011 0.016 0.673 -0.558 0.001
H14 0.515 -1.751 0.022 -0.007 0.064 0.017 -1.604 -2.120 0.198 0.061
H15 2.015 -1.063 -0.452 -0.048 -0.092 0.002 1.096 0.163 -0.545 0.034
H16 -0.079 -0.067 1.578 -0.057 0.009 -0.074 0.985 0.221 -0.532 0.007
H17 1.441 1.909 1.971 -0.035 -0.006 -0.074 -1.391 3.901 2.313 0.073
H18 3.487 0.084 0.756 -0.055 0.037 -0.017 0.643 -1.876 -1.056 0.043
H19 3.814 1.675 1.630 -0.029 0.062 -0.073 -0.140 -1.124 -0.185 0.026

Sum of the work: 1.117 eV. Energy above the relaxed shape: 1.118 eV

C=C(/C=C\c1cccs1)C(=O)OC:

atom x y z dx dy dz Fx Fy Fz work
C1 -3.122 0.461 0.609 0.000 0.000 0.000 -0.031 0.030 -0.063 0.000
C2 -1.850 0.656 0.237 0.000 0.000 0.000 0.381 -0.062 -0.204 0.000
C3 -1.498 1.203 -1.080 0.000 0.000 0.000 1.677 0.261 -2.368 0.000
C4 -0.415 0.940 -1.942 0.017 0.063 -0.113 -2.173 -4.830 9.230 0.692
C5 0.546 -0.155 -1.515 0.000 0.000 0.000 -0.369 1.306 -1.199 0.000
C6 0.358 -1.369 -0.900 0.000 0.000 0.000 -0.255 0.176 -0.058 0.000
C7 1.561 -2.108 -0.752 0.000 0.000 0.000 0.038 0.073 0.007 0.000
C8 2.644 -1.451 -1.264 0.000 0.000 0.000 0.090 -0.014 -0.008 0.000
S9 2.206 0.065 -1.925 0.000 0.000 0.000 0.080 -0.137 0.066 0.000
C10 -0.797 0.354 1.260 0.000 0.000 0.000 0.053 0.037 -0.049 0.000
O11 -0.899 -0.496 2.109 0.000 0.000 0.000 -0.018 -0.040 0.047 0.000
O12 0.254 1.172 1.147 0.000 0.000 0.000 -0.026 -0.005 0.002 0.000
C13 1.331 0.873 2.043 0.000 0.000 0.000 -0.003 0.006 -0.016 0.000
H14 -3.349 0.066 1.587 0.000 0.000 0.000 0.017 0.001 0.013 0.000
H15 -3.936 0.686 -0.064 0.000 0.000 0.000 -0.018 0.002 -0.008 0.000
H16 -2.194 1.926 -1.486 0.000 0.000 0.000 -0.223 0.052 0.132 0.000
H17 -0.289 1.409 -2.762 0.000 0.000 0.000 0.808 3.176 -5.539 0.000
H18 -0.612 -1.724 -0.584 0.000 0.000 0.000 -0.004 -0.028 -0.016 0.000
H19 1.617 -3.085 -0.297 0.000 0.000 0.000 -0.011 0.012 0.006 0.000
H20 3.670 -1.779 -1.291 0.000 0.000 0.000 -0.012 -0.007 0.020 0.000
H21 1.691 -0.137 1.858 0.000 0.000 0.000 0.009 -0.009 -0.006 0.000
H22 1.001 0.955 3.074 0.000 0.000 0.000 -0.001 0.001 0.012 0.000
H23 2.102 1.602 1.822 0.000 0.000 0.000 -0.007 -0.001 -0.002 0.000

Sum of the work: 0.692 eV. Energy above the relaxed shape: 0.638 eV

N#C/C=C\Cc1ccc(C(F)(F)F)cc1:

atom x y z dx dy dz Fx Fy Fz work
N1 -1.989 3.260 2.452 0.087 -0.112 -0.003 -13.190 1.993 1.773 0.688
C2 -0.946 3.090 2.283 0.001 -0.055 -0.046 13.068 -1.540 -1.013 -0.072
C3 0.479 2.905 2.223 0.036 0.061 0.047 -4.124 -3.115 -9.542 0.393
C4 0.876 2.325 0.938 -0.066 -0.037 -0.093 8.942 3.281 13.625 0.989
C5 0.231 2.094 -0.148 0.089 0.016 0.054 -8.153 -1.320 -7.820 0.585
C6 -0.080 0.668 -0.538 -0.126 0.077 -0.095 5.844 -3.172 -2.225 0.385
C7 0.956 -0.047 -1.418 0.078 -0.003 -0.058 -5.006 -1.191 2.982 0.280
C8 0.827 -1.485 -1.556 0.029 -0.067 0.005 -3.182 4.649 3.185 0.194
C9 -0.222 -2.187 -0.815 -0.096 -0.025 0.025 5.138 7.946 -1.333 0.363
C10 -0.196 -3.470 -1.091 0.011 0.178 -0.073 -1.786 -13.711 0.637 1.253
F11 -1.531 -3.924 -0.925 -0.059 0.159 0.063 1.515 0.317 -1.541 0.068
F12 0.409 -4.213 -2.323 0.083 -0.166 -0.148 -2.001 3.449 3.304 0.614
F13 0.378 -4.374 -0.052 -0.069 -0.077 -0.010 -0.128 2.451 -1.937 0.080
C14 -0.918 -1.491 0.203 0.047 0.049 0.122 -0.054 -7.746 -3.226 0.388
C15 -0.801 -0.233 0.187 0.074 -0.062 -0.092 -4.049 9.140 4.874 0.657
H16 0.966 3.080 3.038 -0.105 0.070 -0.001 3.480 0.806 4.264 0.157
H17 2.059 2.192 1.068 0.061 0.064 0.071 -2.463 -0.141 -1.044 0.117
H18 0.670 2.504 -1.045 0.046 -0.048 0.013 0.168 0.590 -0.158 0.011
H19 -0.824 2.506 -0.005 0.033 0.003 0.099 1.015 0.129 -0.557 0.011
H20 1.617 0.550 -1.942 0.029 0.012 -0.010 1.495 0.744 -1.102 -0.032
H21 1.494 -1.814 -2.222 0.054 0.089 0.060 1.987 -2.441 -2.297 0.124
H22 -1.667 -2.094 0.647 0.020 0.031 0.014 -0.490 0.080 1.092 -0.004
H23 -1.560 0.314 1.003 -0.030 0.000 0.013 1.975 -1.198 -1.940 0.042

Sum of the work: 7.291 eV. Energy above the relaxed shape: 7.355 eV